Computed geometry (gas phase, Å, at the energy minimum)

36
C12H22N2
C -0.814 0.111 0.812
H 1.510 -1.429 -1.212
H -1.900 1.829 0.089
H -2.624 -1.698 -2.227
C 1.668 0.371 0.828
H 2.545 0.547 -2.193
C -2.391 0.162 -1.203
C 0.456 0.087 -0.073
H -2.282 -1.899 -0.530
C -2.013 -1.309 -1.410
H 0.234 1.053 -2.061
H 0.466 2.159 -0.714
H 0.231 -1.088 3.272
C -0.548 -1.550 -1.795
C 0.626 -0.146 2.891
C 0.535 -1.293 -0.742
C -0.515 0.642 2.214
H -2.881 0.600 0.854
H 0.459 -2.059 0.037
C 2.286 1.082 -1.279
H -3.466 0.276 -1.358
H 1.758 -1.425 1.729
H 0.986 0.419 3.754
H -1.411 0.550 2.832
H 1.540 1.395 1.207
N 1.775 -0.451 2.003
H -1.914 0.748 -1.992
H -0.446 -2.588 -2.121
H 3.601 0.751 0.298
C 0.744 1.181 -1.111
H 2.732 2.076 -1.340
H -1.070 -0.942 0.971
H -0.278 1.708 2.180
H -0.337 -0.942 -2.680
N 2.778 0.323 -0.102
C -2.038 0.748 0.173

Structure: C1CC[C@@H]2CCN[C@H]3NCC[C@]23CC1

24
C8H13NOSi
H -2.236 1.245 2.126
H 1.413 -0.795 3.164
H -0.979 -0.289 -4.480
H 0.229 2.981 1.474
C 1.180 -0.872 2.101
C -0.487 -0.214 -2.384
H -1.427 0.600 3.556
H 0.273 -2.314 -5.005
H 0.823 -2.454 -3.248
Si 0.059 0.524 1.586
C 0.261 -1.918 -4.001
H 1.817 2.240 1.287
H 1.081 2.355 2.887
H -2.069 -0.499 2.332
C 0.875 2.179 1.831
C -0.424 -0.810 -3.712
H 0.712 -1.842 1.933
H 2.122 -0.848 1.552
N -1.192 0.880 -2.210
C -1.570 0.459 2.484
O -1.063 1.209 -0.868
C -0.271 0.295 -0.248
H 0.752 -1.484 -0.995
C 0.121 -0.630 -1.163

Structure: C=Cc1cc([Si](C)(C)C)on1

23
C10H11NS
C -1.016 0.052 -1.562
C 0.176 -0.740 -1.263
H 3.322 -2.119 2.153
H 3.470 0.404 2.239
C 2.571 -0.143 2.496
H 1.758 1.421 3.651
C -2.539 1.878 -1.211
H 0.452 -1.486 -2.000
S 2.388 -1.506 0.105
C 2.445 -1.514 1.924
H 1.565 -2.027 2.309
C 0.915 -0.614 -0.151
H 0.727 -0.108 3.516
C -1.373 1.211 -0.866
H 0.654 0.092 0.629
H -3.683 0.087 -3.655
C -3.014 0.393 -2.861
N -3.365 1.492 -2.190
H -2.823 2.776 -0.678
H -0.749 1.605 -0.077
C 1.635 0.423 3.258
C -1.870 -0.347 -2.592
H -1.647 -1.230 -3.174

Structure: C=CCS/C=C/c1ccncc1